**Calculated tautomeric equilibria (isolated molecules, 298.15 K, machine-learned potential, ±3 kJ/mol)**

| tautomer A | tautomer B | ΔH (A to B) (kJ/mol) | ΔG (A to B) (kJ/mol) | B at equilibrium (%) |
| --- | --- | --- | --- | --- |
| CS(=O)(=O)c1cccc2cc(C(=O)O)[nH]c12 | CS(=O)(=O)c1cccc2c1=NC(C(=O)O)C=2 | 152 | 151 | <1 |
| CS(=O)(=O)c1cccc2cc(C(=O)O)[nH]c12 | CS(=O)(=O)c1cccc2c1=NC(=C(O)O)C=2 | 141 | 142 | <1 |
| CS(=O)(=O)c1cccc2cc(C=O)[nH]c12 | CS(=O)(=O)c1cccc2c1=NC(=CO)C=2 | 109 | 110 | <1 |
| CS(=O)(=O)c1cccc2cc(C=O)[nH]c12 | CS(=O)(=O)c1cccc2c1=NC(C=O)C=2 | 161 | 158 | <1 |
| CS(=O)(=O)c1cccc2cc(N)[nH]c12 | CS(=O)(=O)c1cccc2c1NC(=N)C2 | 15 | 15 | <1 |
| CS(=O)(=O)c1cccc2cc(N)[nH]c12 | CS(=O)(=O)c1cccc2c1N=C(N)C2 | 15 | 15 | <1 |
| CSc1cc2cccc(C(C)=O)c2[nH]1 | C=C(O)C1C=CC=C2C=C(SC)N=C21 | 206 | 207 | <1 |
| CSc1cc2cccc(C(C)=O)c2[nH]1 | CSC1=Cc2cccc(=C(C)O)c2=N1 | 81 | 81 | <1 |
| CSc1cc2cccc(C(C)=O)c2[nH]1 | C=C(O)c1cccc2cc(SC)[nH]c12 | 66 | 67 | <1 |
| CSc1cc2cccc(C(C)=O)c2[nH]1 | CSC1=CC2=CC=CC(C(C)=O)C2=N1 | 165 | 162 | <1 |
| CSc1cc2cccc(C=O)c2[nH]1 | CSC1=CC2=CC=CC(C=O)C2=N1 | 172 | 168 | <1 |
| CSc1cc2cccc(C=O)c2[nH]1 | CSC1=Cc2cccc(=CO)c2=N1 | 89 | 91 | <1 |
| CSc1cc2cccc(NC(C)=O)c2[nH]1 | C=C(O)Nc1cccc2cc(SC)[nH]c12 | 104 | 105 | <1 |
| CSc1cc2cccc(NC(C)=O)c2[nH]1 | CSc1cc2cccc(N=C(C)O)c2[nH]1 | 47 | 48 | <1 |